## Calculated reaction energies (isolated molecules, 298.15 K, ±0.7 kcal/mol)

| reaction | type | reaction enthalpy (kcal/mol) | Gibbs energy of reaction (kcal/mol) | log10 K |
| --- | --- | --- | --- | --- |
| C#CC1CCCC(Cc2ccccc2)C1 + C ⇌ C#CC1CCCC(C)C1 + Cc1ccccc1 | exchange of groups with methane | 3.2 | 0.1 | -0.1 |
| C#CC1CCCC(N)C1 + ClCl ⇌ C#CC1CCC(Cl)C(N)C1 + Cl | chlorination of a saturated carbon | -32.6 | -32.0 | 23.5 |
| C#CC1CCCC(NC(C)=O)C1 + ClCl ⇌ C#CC1CCCC(Cl)(NC(C)=O)C1 + Cl | chlorination of a saturated carbon | -30.6 | -30.1 | 22.1 |
| C#CC1CCCC(O)C1 ⇌ C#CC1CCCC(=O)C1 + [H][H] | loss of hydrogen from the alcohol | 15.3 | 6.3 | -4.6 |
| C#CC1CCCC(OC)C1 + [H][H] ⇌ C=CC1CCCC(OC)C1 | hydrogenation of the C#C bond to C=C | -40.0 | -31.3 | 23.0 |
| C#CC1CCCC(OP(=O)(OC)OC)C1 + ClCl ⇌ C#CC1CCCC(Cl)(OP(=O)(OC)OC)C1 + Cl | chlorination of a saturated carbon | -29.7 | -28.5 | 20.9 |
| C#CC1CCCC(P(=O)(OC)OC)C1 + O ⇌ C#CC1CCCC(P(=O)(O)OC)C1 + CO | hydrolysis of the phosphate | 2.3 | 1.5 | -1.1 |
| C#CC1CCCC(P(C)(C)=O)C1 + ClCl ⇌ C#CC1(Cl)CCCC(P(C)(C)=O)C1 + Cl | chlorination of a saturated carbon | -29.6 | -28.8 | 21.1 |
| C#CC1CCCC(S(C)(=O)=O)C1 + [H][H] ⇌ C=CC1CCCC(S(C)(=O)=O)C1 | hydrogenation of the C#C bond to C=C | -40.3 | -31.7 | 23.2 |
| C#CC1CCCC([N+](=O)[O-])C1 + [H][H] ⇌ C=CC1CCCC([N+](=O)[O-])C1 | hydrogenation of the C#C bond to C=C | -40.5 | -31.9 | 23.4 |
| C#CC1CCCC(c2ccccc2)C1 + ClCl ⇌ C#CC1CCCC(c2ccccc2)C1Cl + Cl | chlorination of a saturated carbon | -29.3 | -28.3 | 20.8 |
| C1CC(C2CC2)CC(C2CC2)C1 + [H][H] ⇌ CCCC1CCCC(C2CC2)C1 | opening of the three-membered ring with hydrogen | -35.2 | -27.6 | 20.2 |